## Enthalpies of homolysis, calculated (isolated molecules, 298.15 K, some bonds left out, from a machine-learned potential, ±2 kJ/mol)

### CC(=O)OCOCCl

bond: radicals formed | enthalpy of homolysis (kJ/mol)
- C-C: [CH3] (methyl radical) + O=[C]OCOCCl | 393
- C-O: C[C]=O (acetyl radical) + [O]COCCl | 401
- C-O: CC([O])=O + [CH2]OCCl | 377
- C-O: [CH2]OC(C)=O + [O]CCl | 368
- C-O: CC(=O)OC[O] + [CH2]Cl | 352
- C-Cl: [CH2]OCOC(C)=O + [Cl] (chlorine atom) | 349
- C-H: [CH2]C(=O)OCOCCl + [H] (hydrogen atom) | 412
- C-H: CC(=O)O[CH]OCCl + [H] (hydrogen atom) | 418
- C-H: CC(=O)OCO[CH]Cl + [H] (hydrogen atom) | 411

### COOCc1ccc(OC)cc1

- C-O: [CH3] (methyl radical) + COc1ccc(CO[O])cc1 | 282
- O-O: C[O] (methoxy radical) + COc1ccc(C[O])cc1 | 165
- C-O: CO[O] + [CH2]c1ccc(OC)cc1 | 237
- C-O: COOCc1cc[c]cc1 + C[O] (methoxy radical) | 427
- C-O: COOCc1ccc([O])cc1 + [CH3] (methyl radical) | 272
- C-H: COOCc1[c]cc(OC)cc1 + [H] (hydrogen atom) | 471
- C-H: COOCc1c[c]c(OC)cc1 + [H] (hydrogen atom) | 476
- C-H: [CH2]Oc1ccc(COOC)cc1 + [H] (hydrogen atom) | 409